Calculated geometry and vibrations (gas phase, Å, at the energy minimum)

**CC(C)C[C@@](COCCBr)(C(=O)O)[C@H]1CNCC[C@@H]1P(C)C, C16H31BrNO3P**

Vibrational wavenumbers, cm⁻¹: 10, 18, 33, 43, 53, 59, 72, 76, 87, 115, 131, 145, 163, 180, 188, 197, 203, 214, 223, 236, 247, 255, 258, 273, 284, 292, 299, 322, 334, 369, 380, 400, 420, 439, 460, 470, 492, 556, 574, 600, 622, 654, 669, 698, 716, 725, 752, 793, 813, 823, 827, 842, 851, 860, 874, 901, 916, 930, 934, 945, 962, 977, 978, 994, 996, 1014, 1041, 1061, 1080, 1085, 1095, 1105, 1132, 1141, 1165, 1173, 1178, 1198, 1204, 1208, 1213, 1225, 1240, 1255, 1280, 1288, 1303, 1307, 1313, 1323, 1329, 1332, 1344, 1350, 1358, 1364, 1386, 1388, 1392, 1398, 1404, 1407, 1425, 1438, 1451, 1463, 1469, 1470, 1473, 1478, 1479, 1483, 1490, 1496, 1500, 1506, 1510, 1510, 1517, 1518, 1528, 1810, 2924, 2958, 2974, 3001, 3016, 3020, 3023, 3024, 3027, 3030, 3037, 3041, 3052, 3069, 3076, 3078, 3086, 3097, 3098, 3102, 3104, 3105, 3109, 3110, 3114, 3120, 3125, 3127, 3172, 3538, 3759
Zero-point energy: 1217 kJ/mol
Entropy at 298.15 K (vibrations below 60 cm^-1 counted as 60): 721.4 J/(mol K)
Rotational constants (GHz): 0.237, 0.167, 0.124

53
C16H31BrNO3P
H 3.1739 1.6621 -2.2849
H -0.6544 -2.2789 0.1492
H -1.9306 3.4355 0.0000
H 3.3058 3.3430 -1.7469
H -1.9707 -1.9626 -2.5600
C -1.5437 0.9716 0.8952
H -2.6113 0.7753 1.0464
O -1.2124 -2.1433 2.6022
H -3.5496 -1.3049 1.4085
C 2.1662 -0.7479 -0.8942
H 1.7242 2.6749 -2.1522
H 3.1682 -2.6146 -0.5590
O -1.3232 -0.0409 3.3430
C -1.1326 -0.9667 2.3696
C -2.5342 -1.4391 -0.5295
H 2.5588 -0.5077 2.2380
H 4.2337 1.0260 1.4303
C -1.0656 -1.3018 -0.1066
Br -2.5336 1.6476 -3.3313
C -3.4712 -1.9715 0.5494
C 0.7863 0.0202 1.1785
O -1.3447 1.4985 -0.4018
C -2.1816 2.5949 -0.6611
C -2.5911 -2.3508 -1.7515
H 2.3368 -2.9010 1.6121
H 0.7950 0.9087 1.8178
C 2.6893 2.4456 -1.7005
H -2.5652 3.9088 -2.3184
C 1.6368 -1.0181 1.9132
P 2.4461 1.9834 0.0619
C 4.1675 1.4479 0.4288
H 1.1406 -1.3726 2.8144
H 4.8000 2.3359 0.3998
H -0.9249 3.2165 -2.2911
H 2.8833 -0.3538 -1.6178
C 2.8665 -1.7417 0.0199
H -4.4750 -2.0913 0.1396
H -3.6119 -2.4443 -2.1226
H -3.1310 -2.9392 0.9178
H 1.4238 -1.3049 -1.4665
H 4.5508 0.7249 -0.2922
H -2.8894 -0.4546 -0.8454
H -3.2306 2.3259 -0.4908
C -1.9742 3.0291 -2.0859
C -0.7459 -0.3340 1.0422
H -0.5315 -0.9485 -0.9866
H -2.2320 -3.3503 -1.4980
N 1.9363 -2.1557 1.0597
H 0.6809 0.7867 -0.8216
H 3.7743 -1.2938 0.4491
H -1.5206 -0.5421 4.1450
C 1.4661 0.4136 -0.1627
H -1.2285 1.6998 1.6475

**CC(=O)NCC(=O)CP(C)(C)=O, C7H14NO3P**

Vibrational wavenumbers, cm⁻¹: 28, 46, 53, 81, 82, 110, 163, 172, 195, 206, 220, 267, 284, 319, 355, 371, 392, 469, 514, 566, 615, 643, 678, 717, 735, 756, 803, 834, 864, 874, 914, 936, 958, 1011, 1036, 1062, 1103, 1154, 1197, 1226, 1257, 1285, 1309, 1331, 1342, 1357, 1409, 1443, 1455, 1456, 1459, 1465, 1473, 1482, 1500, 1589, 1744, 1763, 3045, 3048, 3054, 3058, 3061, 3121, 3129, 3132, 3139, 3142, 3144, 3149, 3159, 3514
Zero-point energy: 556 kJ/mol
Entropy at 298.15 K (vibrations below 60 cm^-1 counted as 60): 509.1 J/(mol K)
Rotational constants (GHz): 1.130, 0.614, 0.471

26
C7H14NO3P
C 1.2589 0.3266 0.0661
H 0.6684 1.2234 0.2575
H -2.8476 2.3938 0.6514
P 0.4899 -0.5808 -1.3131
H 2.6464 -1.3251 -2.0900
H -2.9224 0.6842 0.1411
H 1.3154 -2.3785 -2.6284
H 0.0632 0.1067 -3.5515
H -1.3770 -0.7030 0.8899
H 1.4005 1.0461 -2.8512
H 0.1324 -1.4449 2.8011
H 1.9035 -2.4657 -0.9547
O 2.2666 -1.3072 1.4664
C 1.7123 -1.8011 -1.7951
H 2.2739 0.6008 -0.2199
C 0.4218 0.6110 -2.6553
C 0.1821 -0.4890 2.2838
H -0.2815 1.3994 -2.3927
H 0.4207 0.2915 3.0093
O -0.8307 -1.1595 -0.9637
O -1.0525 1.9840 2.4655
C 1.3306 -0.5592 1.2932
N -1.0776 -0.1445 1.6798
C -2.8350 1.3616 0.9884
H -3.6899 1.2087 1.6457
C -1.5724 1.1209 1.7763

**O=N[C@@H](CC(=O)O)CC1CC1, C7H11NO3**

Vibrational wavenumbers, cm⁻¹: 45, 63, 68, 82, 106, 163, 191, 274, 303, 334, 394, 438, 529, 575, 634, 658, 688, 774, 799, 825, 842, 893, 912, 944, 954, 973, 1050, 1070, 1079, 1099, 1142, 1164, 1177, 1204, 1222, 1231, 1252, 1275, 1317, 1344, 1375, 1435, 1435, 1456, 1472, 1482, 1520, 1595, 1817, 3038, 3059, 3065, 3086, 3138, 3141, 3147, 3156, 3228, 3242, 3771
Zero-point energy: 471 kJ/mol
Entropy at 298.15 K (vibrations below 60 cm^-1 counted as 60): 447.0 J/(mol K)
Rotational constants (GHz): 1.997, 0.635, 0.567

22
C7H11NO3
H -0.1461 1.7934 -0.0187
H 1.2141 0.7529 0.3624
C 0.5258 1.9730 1.9640
H 1.6112 -0.6426 -2.3148
H 0.1184 -2.5984 -2.8531
C -0.7137 0.0170 1.0203
C 0.5511 -0.5349 -2.1434
H -1.3232 -1.4875 -2.8592
H -1.7718 -0.0476 -0.8425
H 0.1600 0.4555 -2.3272
H -1.8773 -1.5211 0.1084
C -0.0785 -1.3328 -1.0355
O 1.7059 2.6154 1.8908
C -0.3403 -1.7023 -2.4657
H -1.5815 0.4044 1.5607
H 0.5839 -1.9952 -0.4924
O 0.9251 -0.7816 2.3834
N -0.1776 -1.0199 1.9573
H 1.7736 3.1477 2.6935
O -0.2338 2.1078 2.8875
C 0.2697 1.1319 0.7441
C -1.1948 -0.7353 -0.2201

**C=C[C@@]12CCN[C@@]1(CC)[C@@](F)(C(=O)O)O[C@@H](Br)[C@H]2OC, C13H19BrFNO4**

Vibrational wavenumbers, cm⁻¹: 50, 64, 93, 104, 112, 128, 150, 155, 164, 183, 200, 217, 223, 234, 275, 285, 292, 315, 328, 338, 340, 365, 381, 388, 420, 428, 440, 518, 544, 563, 574, 606, 626, 670, 710, 722, 777, 790, 803, 813, 860, 905, 912, 936, 946, 960, 987, 988, 1018, 1024, 1047, 1059, 1068, 1075, 1090, 1107, 1116, 1139, 1144, 1160, 1182, 1186, 1199, 1218, 1234, 1249, 1251, 1264, 1288, 1304, 1325, 1340, 1353, 1372, 1378, 1386, 1396, 1418, 1423, 1431, 1460, 1482, 1500, 1505, 1509, 1513, 1515, 1518, 1530, 1543, 1688, 1852, 2992, 3003, 3046, 3060, 3065, 3075, 3100, 3111, 3116, 3121, 3126, 3129, 3151, 3161, 3171, 3198, 3211, 3246, 3531
Zero-point energy: 840 kJ/mol
Entropy at 298.15 K (vibrations below 60 cm^-1 counted as 60): 584.8 J/(mol K)
Rotational constants (GHz): 0.389, 0.281, 0.234

39
C13H19BrFNO4
H -0.1720 -0.7716 -2.5450
C -1.5595 -2.3588 0.9368
O 2.8283 2.0690 1.6451
C 1.8014 0.8354 -2.2884
H -1.1513 -1.5298 -1.3113
C 2.5365 0.9463 1.3561
C -2.8475 2.2299 -1.0969
H -2.8270 3.0249 -0.3491
C -0.6974 1.9036 1.0288
C -0.6220 -1.3415 1.5783
H -1.2107 -0.5821 2.0910
C 1.1293 0.3688 1.6843
O 3.3872 0.0662 0.8427
H -2.0988 -2.8737 1.7308
H 1.5971 0.0432 -2.9932
C 0.9625 -2.0452 -1.1592
F 1.3500 -0.2188 2.9133
N 1.4285 -1.6684 0.2079
H 1.7918 -1.9382 -1.8543
H -2.3039 -1.9029 0.2873
C 0.4956 -0.6633 0.7366
O -1.5671 1.6563 -1.2850
H 1.4615 1.8273 -0.5244
H -3.5727 1.4660 -0.7996
H -1.0263 -3.1174 0.3653
H -0.0798 -1.8545 2.3734
H -3.1421 2.6547 -2.0511
O 0.1899 1.3674 1.9664
Br -0.0861 3.6813 0.4354
H 2.5570 1.5531 -2.5727
C 0.0760 0.0912 -0.5578
C 1.1825 0.9680 -1.1169
H 2.8722 -0.7200 0.5271
H -1.9008 0.3367 0.2278
H -1.5797 2.1632 1.6039
H 0.6361 -3.0842 -1.1807
C -1.0970 0.9734 -0.1638
C -0.1849 -1.0785 -1.5040
H 1.4431 -2.4775 0.8152